## Computed conformers of CCC/C=N\C (gas phase, atoms numbered as in the SMILES, hydrogens last, ±0.004 eV)

| conformer | shape | energy above the lowest (eV) |
| --- | --- | --- |
| 1 | C1-C2-C3-C4 68°; C2-C3-C4-N5 -114° | 0.000 |
| 2 | C1-C2-C3-C4 -176°; C2-C3-C4-N5 -103° | 0.008 |
| 3 | C1-C2-C3-C4 -61°; C2-C3-C4-N5 -93° | 0.033 |